## Calculated geometry (gas phase, Å, at the energy minimum)

46
C15H25N5O
C -0.4789 -1.4037 -3.7793
C 2.7588 0.8232 2.9554
H 0.1061 -0.5523 -3.4282
H -0.3616 2.2497 1.6196
C -2.2432 -0.9482 -1.9669
C -2.0585 0.4719 -1.4853
C 2.4870 2.2155 2.3678
O 1.3538 2.8560 4.4121
C 1.7066 2.1303 1.0507
C -0.7445 -2.5427 -0.9036
H -2.5112 -2.1228 -3.7231
H -2.1059 1.7247 0.2415
N 0.9242 -3.9148 -0.7939
C -1.5953 0.8146 -0.0997
C 1.8022 -0.2301 2.3907
H -2.3652 -0.4022 -4.0089
H 1.5478 4.1460 2.8888
H 3.4277 2.7363 2.1623
H -0.3185 -0.4349 2.0065
N -0.1377 0.9869 -0.0507
H -3.9810 -0.3324 -0.7561
H 1.8049 -1.1152 3.0256
H 0.0934 0.7211 3.2587
H -0.3577 -1.4721 -4.8595
H 1.5897 3.1222 0.6073
N 0.3483 -1.7971 -0.6069
N -2.0231 -2.0072 -1.0068
H -1.7345 1.1638 -2.2557
H 0.3649 -0.7826 -0.4408
H -1.8767 0.0100 0.5797
C 1.7389 3.1370 3.3046
H -4.0448 0.2471 -2.4896
N -0.4409 -3.8094 -1.0245
C -3.4422 -0.0979 -1.6630
C 1.3632 -2.7089 -0.5619
H 2.6399 0.8773 4.0376
H -2.6751 -2.7682 -1.1433
H -0.0595 -2.3071 -3.3413
H 3.7905 0.5361 2.7540
H 2.1407 -0.5580 1.4045
H 0.1195 1.6625 -0.7635
C 0.3339 1.4830 1.2496
C 0.3953 0.3421 2.2808
H 2.3876 -2.4495 -0.3616
H 2.2837 1.5300 0.3441
C -1.9529 -1.2304 -3.4278

Structure: CC[C@]1(Nc2nnc[nH]2)C[C@H]1CN[C@H]1CCC[C@H](C=O)C1

46
C15H25N5O
H 2.0800 1.8033 0.6154
C 1.2561 2.5412 2.4780
H -3.0473 -1.4300 -3.9648
H -1.2135 1.4569 3.0593
C -0.9085 0.3928 4.8410
N 2.1447 0.8007 -4.3170
H 1.5436 1.5249 4.3594
C -1.7444 -2.3912 -1.3336
H 2.0670 3.2480 2.6530
H 1.5381 0.0389 -1.2651
H -1.5768 -0.6567 0.0023
C 2.3151 1.0337 -3.0452
H -1.2870 -3.3644 -1.4443
H 0.8455 -2.4635 -0.5195
H -1.6877 -0.5810 -4.7175
H -0.1883 -2.1329 -3.6591
H -1.3575 0.7726 -2.6667
C -2.4938 -0.4902 -3.9900
H -1.7453 -0.3203 4.7092
C -1.9443 -0.1482 -2.6114
H -0.1755 0.8636 0.8105
C 0.2992 -1.7928 0.1431
H 2.5962 0.9156 2.0441
C 0.7329 2.0022 3.8037
H 0.3593 2.8088 4.4339
H -2.8222 -2.3871 -1.2657
C -0.9677 -1.3673 -0.5429
H 0.4608 3.0939 1.9693
C 0.9218 -0.5847 -3.1949
C -1.0786 -1.2512 -2.0436
H 2.0437 -1.0138 0.8392
H -3.1678 0.2884 -4.3426
C 0.1227 -0.1645 2.6647
H -0.6880 -0.8772 2.4972
H 0.9299 -0.7037 3.1735
H -2.7632 0.0393 -1.9133
C 1.7387 1.4118 1.5752
N 1.1850 -0.6549 0.4353
C -0.3638 0.9781 3.5651
C 0.6513 0.3725 1.3343
H 0.0432 -2.3576 1.0463
H 2.9546 1.7948 -2.6343
O -0.4826 0.6351 5.9434
N 1.2312 -0.2411 -4.4179
N 1.5626 0.1878 -2.2834
N 0.0810 -1.6306 -2.8237

Structure: CC[C@]1(Nc2nnc[nH]2)C[C@H]1CN[C@@H]1CCC[C@H](C=O)C1

46
C15H25N5O
H -0.8130 1.0312 0.1523
H 1.9655 -1.2156 -3.3118
C -0.2841 3.7516 1.2568
H -0.8428 5.8850 1.1341
H 0.4238 2.9217 -0.5866
H 1.9157 -4.0994 -2.9610
C -1.8336 -2.4280 1.5184
H -2.1705 3.0104 0.5627
C 1.5708 0.2095 -0.8409
H -2.3187 4.0547 1.9604
H 2.5825 -2.3580 -1.2679
H 2.5212 -0.3209 -0.8293
H -0.4075 -0.0653 -1.7172
C 1.7273 -4.2245 -1.8940
H 0.2171 -1.0828 -3.8286
N -2.3260 -3.5412 -0.2724
C 0.9250 -1.1758 -3.0196
C 0.5124 2.7030 0.4773
H 0.8094 -4.7995 -1.7744
N -0.7915 -2.5329 -1.8065
H -0.6048 0.1551 2.5188
C -1.3580 -2.7090 -0.5565
N -0.9987 -1.9744 0.5319
C -1.7115 3.2619 1.5214
H -0.9548 -3.3372 -2.3930
H 1.7700 1.2129 -1.2305
C 1.6231 -2.8713 -1.2011
C 0.5460 -2.0054 -1.8241
H -1.7484 2.3525 3.4837
C 0.0433 1.2707 0.7901
N -2.6336 -3.3506 1.0699
H 0.1788 3.9398 2.2333
C -0.4218 1.1919 2.2366
N 1.0536 0.2375 0.5377
C -0.3238 5.0900 0.5661
H 0.3864 1.5539 2.8805
C -1.6883 2.0340 2.4427
H -2.5700 1.4228 2.2475
O 0.1395 5.3243 -0.5228
H 1.5735 2.7886 0.7272
H 1.4145 -3.0161 -0.1384
H 2.5395 -4.8147 -1.4735
C 0.5829 -0.5026 -1.7187
H 1.8225 0.3828 1.1821
H -0.2322 -1.3017 0.6089
H -1.8109 -2.0587 2.5285

Structure: CC[C@]1(Nc2nnc[nH]2)C[C@@H]1CN[C@H]1CCC[C@H](C=O)C1

37
C11H20O5S
C 1.9988 -0.1497 -1.1457
O -2.0917 0.3819 -2.0259
O 2.9416 0.7728 -1.3365
H -0.5464 3.3906 0.5838
C -0.6408 2.4003 0.1376
H 0.5335 -2.0397 -0.8073
H -0.3665 -2.5060 2.0972
C -3.2289 -1.6625 -0.8832
H -1.9261 -0.6015 1.3101
H 1.6622 -1.2461 1.1826
H -3.6333 -1.9671 0.0779
H -2.3961 -2.2850 -1.1852
H 1.3958 1.9058 0.6514
O 2.2095 -1.3340 -1.3132
H 4.0885 -0.2689 -2.7200
H -1.2345 2.5130 -0.7707
C -0.0834 -0.5275 0.2114
C -1.4640 0.0467 0.5633
C 0.6602 0.4323 -0.7514
C 0.7412 -0.7506 1.4947
C 0.7411 1.8664 -0.2218
H -4.0171 -1.6438 -1.6331
O -3.8087 0.7792 -0.2888
C -1.3688 1.4747 1.1057
H 1.0319 0.2068 1.9274
H 0.7662 -1.9125 3.3104
H -0.7496 -1.0691 3.0540
C 4.2062 0.2571 -1.7770
H 1.2006 2.4985 -0.9791
H -2.3700 1.8440 1.3165
S -2.6906 0.0140 -0.7711
C 0.0516 -1.6074 2.5480
H -0.8304 1.4309 2.0553
H 4.6120 -0.4248 -1.0350
H 0.0742 0.4390 -1.6752
O -0.3127 -1.7822 -0.4126
H 4.8446 1.1244 -1.8947

Structure: CC[C@]1(O)[C@H](C(=O)OC)CCC[C@H]1S(C)(=O)=O

37
C11H20O5S
H 0.1858 -3.8414 -0.5828
H 0.2521 1.6809 -0.5603
H -3.3799 1.3129 0.2456
C 0.7172 1.5990 1.5013
O -0.9905 -2.7624 -2.8857
C 1.2124 -1.2614 -1.6790
C 2.1006 0.6219 -0.2892
H 1.7357 0.6929 -2.4063
H -1.8821 2.0548 -0.2894
O 0.5777 2.9244 1.4464
C -0.2116 -0.9074 -1.2445
H -0.1177 3.2450 3.3772
H 0.5141 -0.8071 1.8683
O -2.6606 -1.9119 -1.2738
C 0.6678 0.9564 0.1399
C -0.8568 -3.5794 -0.4304
S -1.3095 -2.3048 -1.5618
C 2.0991 -0.0241 -1.6646
H -2.5971 0.7108 -1.1994
H -1.0271 -3.2379 0.5840
H 2.6969 1.5359 -0.2917
H 2.5391 -0.0583 0.4421
H 1.6359 3.3951 3.1716
C -2.4098 1.1048 -0.2028
H 1.1790 -1.7002 -2.6734
H 3.1148 -0.2944 -1.9536
O 0.8973 0.9960 2.5381
O 0.2898 -1.2705 1.0490
C 0.6702 3.5917 2.7146
C -1.6547 0.0992 0.6576
H 0.5533 4.6457 2.4944
H -2.2442 -0.8092 0.7499
H -1.5338 0.4955 1.6692
H 1.6206 -2.0038 -0.9916
C -0.2532 -0.2928 0.1697
H -1.5021 -4.4162 -0.6900
H -0.6288 -0.1798 -1.9487

Structure: CC[C@]1(O)[C@@H](C(=O)OC)CCC[C@H]1S(C)(=O)=O